**Calculated conformers (isolated molecules, atoms numbered as in the SMILES, hydrogens last, ±0.1 kcal/mol)**

O=CCNC(=O)NCC(=O)O

conformer  shape                                                                                                                  energy above the lowest (kcal/mol)
1          O1-C2-C3-N4 -4°; C2-C3-N4-C5 156°; C3-N4-C5-O6 10°; N4-C5-N7-C8 -169°; C5-N7-C8-C9 151°                                0.00
2          O1-C2-C3-N4 -2°; C2-C3-N4-C5 158°; C3-N4-C5-O6 7°; N4-C5-N7-C8 -167°; C5-N7-C8-C9 74°                                  0.17
3          O1-C2-C3-N4 -3°; C2-C3-N4-C5 163°; C3-N4-C5-O6 4°; N4-C5-N7-C8 178°; C5-N7-C8-C9 75°; hydrogen bond O11-H···O6 1.75 Å  0.18
4          O1-C2-C3-N4 3°; C2-C3-N4-C5 -161°; C3-N4-C5-O6 -8°; N4-C5-N7-C8 165°; C5-N7-C8-C9 -88°                                 0.20

O=CCNC(=O)NCC1CC1

conformer  shape                                                                                     energy above the lowest (kcal/mol)
1          O1-C2-C3-N4 -3°; C2-C3-N4-C5 154°; C3-N4-C5-O6 10°; N4-C5-N7-C8 -168°; C5-N7-C8-C9 77°    0.00
2          O1-C2-C3-N4 -3°; C2-C3-N4-C5 153°; C3-N4-C5-O6 10°; N4-C5-N7-C8 -168°; C5-N7-C8-C9 87°    0.09
3          O1-C2-C3-N4 4°; C2-C3-N4-C5 -154°; C3-N4-C5-O6 -10°; N4-C5-N7-C8 169°; C5-N7-C8-C9 171°   0.26
4          O1-C2-C3-N4 4°; C2-C3-N4-C5 -156°; C3-N4-C5-O6 -10°; N4-C5-N7-C8 169°; C5-N7-C8-C9 -179°  1.05
5          O1-C2-C3-N4 2°; C2-C3-N4-C5 -164°; C3-N4-C5-O6 -10°; N4-C5-N7-C8 16°; C5-N7-C8-C9 175°    1.12

C#CCNCC#N

conformer  shape                               energy above the lowest (kcal/mol)
1          C2-C3-N4-C5 -66°; C3-N4-C5-C6 -59°  0.00
2          C2-C3-N4-C5 60°; C3-N4-C5-C6 70°    0.17
3          C2-C3-N4-C5 -177°; C3-N4-C5-C6 58°  0.49
4          C2-C3-N4-C5 -59°; C3-N4-C5-C6 177°  0.58
5          C2-C3-N4-C5 63°; C3-N4-C5-C6 -77°   1.38

C#CCNCC(=O)OC

conformer  shape                                                                    energy above the lowest (kcal/mol)
1          C2-C3-N4-C5 -67°; C3-N4-C5-C6 -69°; N4-C5-C6-O7 -12°; C5-C6-O8-C9 178°   0.00
2          C2-C3-N4-C5 -53°; C3-N4-C5-C6 89°; N4-C5-C6-O7 24°; C5-C6-O8-C9 -177°    0.39
3          C2-C3-N4-C5 -177°; C3-N4-C5-C6 69°; N4-C5-C6-O7 14°; C5-C6-O8-C9 -177°   0.53
4          C2-C3-N4-C5 58°; C3-N4-C5-C6 74°; N4-C5-C6-O7 -10°; C5-C6-O8-C9 178°     0.86
5          C2-C3-N4-C5 -60°; C3-N4-C5-C6 175°; N4-C5-C6-O7 143°; C5-C6-O8-C9 -179°  1.09

C#CCNCCC

conformer  shape                                                  energy above the lowest (kcal/mol)
1          C2-C3-N4-C5 -62°; C3-N4-C5-C6 177°; N4-C5-C6-C7 178°   0.00
2          C2-C3-N4-C5 -62°; C3-N4-C5-C6 180°; N4-C5-C6-C7 64°    0.20
3          C2-C3-N4-C5 -63°; C3-N4-C5-C6 -179°; N4-C5-C6-C7 -64°  0.23
4          C2-C3-N4-C5 -57°; C3-N4-C5-C6 -71°; N4-C5-C6-C7 -59°   0.57
5          C2-C3-N4-C5 -58°; C3-N4-C5-C6 -74°; N4-C5-C6-C7 -178°  0.58

C#CCNCF

conformer  shape                               energy above the lowest (kcal/mol)
1          C2-C3-N4-C5 -179°; C3-N4-C5-F6 61°  0.00
2          C2-C3-N4-C5 65°; C3-N4-C5-F6 61°    0.04
3          C2-C3-N4-C5 -80°; C3-N4-C5-F6 65°   0.90
4          C2-C3-N4-C5 66°; C3-N4-C5-F6 84°    2.64